Calculated vibrations (isolated molecules, harmonic)

**C=C/C=C\C(=O)c1ccc(C#N)cc1, C12H9NO**

Harmonic vibrations (cm^-1): 22, 49, 75, 104, 126, 159, 200, 212, 286, 325, 331, 393, 408, 448, 523, 547, 561, 602, 611, 651, 715, 770, 790, 824, 843, 861, 884, 941, 950, 984, 1002, 1003, 1028, 1043, 1045, 1126, 1159, 1197, 1219, 1257, 1272, 1314, 1317, 1335, 1407, 1433, 1483, 1541, 1606, 1622, 1656, 1670, 1716, 2282, 3145, 3146, 3191, 3202, 3204, 3215, 3218, 3222, 3247
Zero-point energy: 458.9 kJ/mol
Entropy at 298.15 K (vibrations below 60 cm^-1 counted as 60): 467.0 J/(mol K)
Rotational constants (GHz): 3.026, 0.263, 0.246

**c1ccc(/N=N/[C@]23CSO[C@H]2CCS3)cc1, C11H12N2OS2**

Harmonic vibrations (cm^-1): 17, 23, 54, 89, 95, 151, 228, 237, 265, 286, 301, 371, 401, 415, 435, 468, 521, 536, 552, 609, 623, 691, 700, 708, 731, 758, 781, 785, 845, 858, 877, 911, 924, 946, 968, 993, 995, 1011, 1018, 1024, 1042, 1057, 1076, 1096, 1136, 1168, 1174, 1176, 1189, 1209, 1237, 1255, 1301, 1330, 1337, 1345, 1359, 1360, 1471, 1474, 1488, 1491, 1519, 1562, 1639, 1646, 3047, 3065, 3077, 3089, 3118, 3139, 3154, 3185, 3194, 3202, 3212, 3221
Zero-point energy: 568.5 kJ/mol
Entropy at 298.15 K (vibrations below 60 cm^-1 counted as 60): 495.9 J/(mol K)
Rotational constants (GHz): 0.876, 0.238, 0.213